## Bond lengths and angles of Cl[C@H]1CC[C@@]2(Cl)CCCC[C@@H]12 (calculated, gas phase, atoms numbered as in the SMILES, hydrogens last)

bond	length (Å)
Cl1-C2	1.789
C2-C3	1.538
C3-C4	1.543
C4-C5	1.532
C5-Cl6	1.821
C5-C7	1.520
C7-C8	1.526
C8-C9	1.523
C9-C10	1.523
C10-C11	1.531
C11-C2	1.530
C11-C5	1.535
C2-H12	1.085
C3-H13	1.087
C3-H14	1.088
C4-H15	1.087
C4-H16	1.090
C7-H17	1.091
C7-H18	1.092
C8-H19	1.093
C8-H20	1.090
C9-H21	1.090
C9-H22	1.094
C10-H23	1.089
C10-H24	1.094
C11-H25	1.091

angle	value (degrees)
Cl1-C2-C3	112.6
Cl1-C2-C11	113.9
C3-C2-C11	105.6
C2-C3-C4	105.3
C3-C4-C5	105.8
C4-C5-Cl6	107.4
C4-C5-C7	115.8
C4-C5-C11	103.7
Cl6-C5-C7	106.9
Cl6-C5-C11	108.1
C7-C5-C11	114.6
C5-C7-C8	112.3
C7-C8-C9	110.5
C8-C9-C10	110.7